## Reaction energies, calculated (isolated molecules, 298.15 K, from a machine-learned potential, ±0.02 eV)

reaction: type, heat of reaction (eV)
CN(C=C[SiH3])CN + Cl = CN(CN)CC([SiH3])Cl: addition of hydrogen chloride to the C=C bond, -0.154
CN(C=C[SiH3])CN + Br = CN(CN)CC([SiH3])Br: addition of hydrogen bromide to the C=C bond, -0.278
CN(C=C[SiH3])CN + C=CC=C = CN(CN)C1CC=CCC1[SiH3]: Diels-Alder reaction with 1,3-butadiene, -1.241
CN(C=C[SiH3])CN + Br = CN(CN)C(Br)C[SiH3]: addition of hydrogen bromide to the C=C bond, -0.689
C=CC1NCCO1 + Cl = ClCCC1NCCO1: addition of hydrogen chloride to the C=C bond, -0.707
C=CC1NCCO1 + C = C=C + CC1NCCO1: exchange of groups with methane, 0.136
C=CC1NCCO1 + ClCl = C=CC1(Cl)NCCO1 + Cl: chlorination of a saturated carbon, -1.553
C=CC1NCCO1 + Cl = CC(Cl)C1NCCO1: addition of hydrogen chloride to the C=C bond, -0.821